Calculated isomers (gas phase, 298.15 K)

C8H13NO2 (±0.9 kJ/mol):

isomer                               enthalpy above the lowest of these (kJ/mol)
NC(=O)[C@@H]1CC[C@H]([C@H]2CO2)C1    0
NC(=O)[C@@H]1CC[C@H]([C@@H]2CO2)C1   2
NC(=O)[C@@H]1CC[C@@H]([C@@H]2CO2)C1  6
NC(=O)[C@@H]1CC[C@@H]([C@H]2CO2)C1   6

C9H8BrNO2 (±1 kJ/mol):

isomer                          enthalpy above the lowest of these (kJ/mol)
O=[N+]([O-])c1cccc(/C=C/CBr)c1  0
O=[N+]([O-])c1cccc(/C=C\CBr)c1  5

C8H8N4 (±0.9 kJ/mol):

isomer                       enthalpy above the lowest of these (kJ/mol)
[N-]=[N+]=N/C=C\c1ccc(N)cc1  0
[N-]=[N+]=N/C=C/c1ccc(N)cc1  0

C8H11F2NO2 (±1 kJ/mol):

isomer                               enthalpy above the lowest of these (kJ/mol)
CC(C)[C@@H]1C(=O)NC(=O)[C@H]1C(F)F   0
CC(C)[C@@H]1C(=O)NC(=O)[C@@H]1C(F)F  20

C7H11NOS (±1.9 kJ/mol):

isomer                   enthalpy above the lowest of these (kJ/mol)
C=CN1C[C@@H](SC)CC1=O    0
CSC1=C[C@@H](NC(C)=O)C1  76
CC#CCC(=O)NCSC           101
C#CCCNC(=O)CSC           112

C15H26OS (±1.1 kJ/mol):

isomer                                         enthalpy above the lowest of these (kJ/mol)
C1CC[C@@H]2[C@H](CC1)O[C@H]2C[C@@H]1CCCSCC1    0
C1CC[C@@H]2[C@H](CC1)O[C@@H]2C[C@H]1CCCSCC1    11
C1CC[C@@H]2[C@@H](CC1)O[C@@H]2C[C@H]1CCCSCC1   19
C1CC[C@@H]2[C@@H](CC1)O[C@@H]2C[C@@H]1CCCSCC1  21

C8H15NO2 (±0.9 kJ/mol):

isomer                        enthalpy above the lowest of these (kJ/mol)
CO[C@@H]1CCC[C@@H](C(N)=O)C1  0
CO[C@@H]1CCC[C@H](C(N)=O)C1   3

C12H18N4O2S2 (±1.3 kJ/mol):

isomer                                         enthalpy above the lowest of these (kJ/mol)
NC(=O)[C@@]1(CSc2nnno2)CS[C@@H]2CCCCC[C@H]21   0
NC(=O)[C@@]1(CSc2nnno2)CS[C@H]2CCCCC[C@H]21    9
NC(=O)[C@@]1(CSc2nnno2)CS[C@H]2CCCCC[C@@H]21   13
NC(=O)[C@@]1(CSc2nnno2)CS[C@@H]2CCCCC[C@@H]21  14